Enthalpies of homolysis (calculated, isolated molecules, 298.15 K, from a machine-learned potential, ±0.5 kcal/mol):

CC(=O)Oc1ccnc(S)c1

{"bond": "C-C", "radicals_formed": "[CH3] + O=[C]Oc1ccnc(S)c1", "enthalpy_of_homolysis_kcal_per_mol": 93.4}
{"bond": "C-O", "radicals_formed": "C[C]=O + [O]c1ccnc(S)c1", "enthalpy_of_homolysis_kcal_per_mol": 82.0}
{"bond": "C-O", "radicals_formed": "CC([O])=O + Sc1c[c]ccn1", "enthalpy_of_homolysis_kcal_per_mol": 99.6}
{"bond": "C-S", "radicals_formed": "CC(=O)Oc1c[c]ncc1 + [SH]", "enthalpy_of_homolysis_kcal_per_mol": 85.2}
{"bond": "C-H", "radicals_formed": "[CH2]C(=O)Oc1ccnc(S)c1 + [H]", "enthalpy_of_homolysis_kcal_per_mol": 98.5}
{"bond": "C-H", "radicals_formed": "CC(=O)Oc1[c]cnc(S)c1 + [H]", "enthalpy_of_homolysis_kcal_per_mol": 114.6}
{"bond": "C-H", "radicals_formed": "CC(=O)Oc1c[c]nc(S)c1 + [H]", "enthalpy_of_homolysis_kcal_per_mol": 108.3}
{"bond": "S-H", "radicals_formed": "CC(=O)Oc1ccnc([S])c1 + [H]", "enthalpy_of_homolysis_kcal_per_mol": 86.4}
{"bond": "C-H", "radicals_formed": "CC(=O)Oc1[c]c(S)ncc1 + [H]", "enthalpy_of_homolysis_kcal_per_mol": 113.9}

CC(=O)Oc1ccnc([N+](=O)[O-])c1

{"bond": "C-C", "radicals_formed": "[CH3] + O=[C]Oc1ccnc([N+](=O)[O-])c1", "enthalpy_of_homolysis_kcal_per_mol": 94.7}
{"bond": "C-O", "radicals_formed": "C[C]=O + [O]c1ccnc([N+](=O)[O-])c1", "enthalpy_of_homolysis_kcal_per_mol": 83.6}
{"bond": "C-O", "radicals_formed": "CC([O])=O + O=[N+]([O-])c1c[c]ccn1", "enthalpy_of_homolysis_kcal_per_mol": 100.2}
{"bond": "C-H", "radicals_formed": "[CH2]C(=O)Oc1ccnc([N+](=O)[O-])c1 + [H]", "enthalpy_of_homolysis_kcal_per_mol": 98.5}
{"bond": "C-H", "radicals_formed": "CC(=O)Oc1[c]cnc([N+](=O)[O-])c1 + [H]", "enthalpy_of_homolysis_kcal_per_mol": 114.5}
{"bond": "C-H", "radicals_formed": "CC(=O)Oc1c[c]nc([N+](=O)[O-])c1 + [H]", "enthalpy_of_homolysis_kcal_per_mol": 109.3}
{"bond": "C-H", "radicals_formed": "CC(=O)Oc1[c]c([N+](=O)[O-])ncc1 + [H]", "enthalpy_of_homolysis_kcal_per_mol": 115.8}
{"bond": "C-N", "radicals_formed": "CC(=O)Oc1c[c]ncc1 + O=[N+][O-]", "enthalpy_of_homolysis_kcal_per_mol": 66.2}

CC(=O)Oc1ccncc1

{"bond": "C-C", "radicals_formed": "[CH3] + O=[C]Oc1ccncc1", "enthalpy_of_homolysis_kcal_per_mol": 93.3}
{"bond": "C-O", "radicals_formed": "C[C]=O + [O]c1ccncc1", "enthalpy_of_homolysis_kcal_per_mol": 81.2}
{"bond": "C-O", "radicals_formed": "CC([O])=O + [c]1ccncc1", "enthalpy_of_homolysis_kcal_per_mol": 99.4}
{"bond": "C-H", "radicals_formed": "[CH2]C(=O)Oc1ccncc1 + [H]", "enthalpy_of_homolysis_kcal_per_mol": 98.5}
{"bond": "C-H", "radicals_formed": "CC(=O)Oc1[c]cncc1 + [H]", "enthalpy_of_homolysis_kcal_per_mol": 113.8}
{"bond": "C-H", "radicals_formed": "CC(=O)Oc1c[c]ncc1 + [H]", "enthalpy_of_homolysis_kcal_per_mol": 107.6}

CC(=O)c1cc(-c2ccccc2)ccn1

{"bond": "C-C", "radicals_formed": "[CH3] + O=[C]c1cc(-c2ccccc2)ccn1", "enthalpy_of_homolysis_kcal_per_mol": 88.6}
{"bond": "C-C", "radicals_formed": "C[C]=O + [c]1cc(-c2ccccc2)ccn1", "enthalpy_of_homolysis_kcal_per_mol": 94.3}
{"bond": "C-C", "radicals_formed": "CC(=O)c1c[c]ccn1 + [c]1ccccc1", "enthalpy_of_homolysis_kcal_per_mol": 117.9}
{"bond": "C-H", "radicals_formed": "[CH2]C(=O)c1cc(-c2ccccc2)ccn1 + [H]", "enthalpy_of_homolysis_kcal_per_mol": 95.5}
{"bond": "C-H", "radicals_formed": "CC(=O)c1[c]c(-c2ccccc2)ccn1 + [H]", "enthalpy_of_homolysis_kcal_per_mol": 114.7}
{"bond": "C-H", "radicals_formed": "CC(=O)c1cc(-c2[c]cccc2)ccn1 + [H]", "enthalpy_of_homolysis_kcal_per_mol": 112.9}
{"bond": "C-H", "radicals_formed": "CC(=O)c1cc(-c2c[c]ccc2)ccn1 + [H]", "enthalpy_of_homolysis_kcal_per_mol": 112.8}
{"bond": "C-H", "radicals_formed": "CC(=O)c1cc(-c2cc[c]cc2)ccn1 + [H]", "enthalpy_of_homolysis_kcal_per_mol": 113.1}
{"bond": "C-H", "radicals_formed": "CC(=O)c1cc(-c2ccccc2)[c]cn1 + [H]", "enthalpy_of_homolysis_kcal_per_mol": 113.3}
{"bond": "C-H", "radicals_formed": "CC(=O)c1cc(-c2ccccc2)c[c]n1 + [H]", "enthalpy_of_homolysis_kcal_per_mol": 107.8}

CC(=O)c1cc(C#N)ccn1

{"bond": "C-C", "radicals_formed": "[CH3] + N#Cc1ccnc([C]=O)c1", "enthalpy_of_homolysis_kcal_per_mol": 89.5}
{"bond": "C-C", "radicals_formed": "C[C]=O + N#Cc1c[c]ncc1", "enthalpy_of_homolysis_kcal_per_mol": 93.9}
{"bond": "C-C", "radicals_formed": "CC(=O)c1c[c]ccn1 + [C]#N", "enthalpy_of_homolysis_kcal_per_mol": 130.1}
{"bond": "C-H", "radicals_formed": "[CH2]C(=O)c1cc(C#N)ccn1 + [H]", "enthalpy_of_homolysis_kcal_per_mol": 95.5}
{"bond": "C-H", "radicals_formed": "CC(=O)c1[c]c(C#N)ccn1 + [H]", "enthalpy_of_homolysis_kcal_per_mol": 117.0}
{"bond": "C-H", "radicals_formed": "CC(=O)c1cc(C#N)[c]cn1 + [H]", "enthalpy_of_homolysis_kcal_per_mol": 115.5}
{"bond": "C-H", "radicals_formed": "CC(=O)c1cc(C#N)c[c]n1 + [H]", "enthalpy_of_homolysis_kcal_per_mol": 108.6}

CC(=O)c1cc(C(C)(C)C)ccn1

{"bond": "C-C", "radicals_formed": "[CH3] + CC(C)(C)c1ccnc([C]=O)c1", "enthalpy_of_homolysis_kcal_per_mol": 88.5}
{"bond": "C-C", "radicals_formed": "C[C]=O + CC(C)(C)c1c[c]ncc1", "enthalpy_of_homolysis_kcal_per_mol": 94.3}
{"bond": "C-C", "radicals_formed": "CC(=O)c1c[c]ccn1 + C[C](C)C", "enthalpy_of_homolysis_kcal_per_mol": 99.3}
{"bond": "C-C", "radicals_formed": "C[C](C)c1ccnc(C(C)=O)c1 + [CH3]", "enthalpy_of_homolysis_kcal_per_mol": 76.1}
{"bond": "C-H", "radicals_formed": "[CH2]C(=O)c1cc(C(C)(C)C)ccn1 + [H]", "enthalpy_of_homolysis_kcal_per_mol": 95.6}
{"bond": "C-H", "radicals_formed": "CC(=O)c1[c]c(C(C)(C)C)ccn1 + [H]", "enthalpy_of_homolysis_kcal_per_mol": 113.7}
{"bond": "C-H", "radicals_formed": "[CH2]C(C)(C)c1ccnc(C(C)=O)c1 + [H]", "enthalpy_of_homolysis_kcal_per_mol": 102.3}
{"bond": "C-H", "radicals_formed": "CC(=O)c1cc(C(C)(C)C)[c]cn1 + [H]", "enthalpy_of_homolysis_kcal_per_mol": 112.4}
{"bond": "C-H", "radicals_formed": "CC(=O)c1cc(C(C)(C)C)c[c]n1 + [H]", "enthalpy_of_homolysis_kcal_per_mol": 107.5}

CC(=O)c1cc(C)ccn1

{"bond": "C-C", "radicals_formed": "[CH3] + Cc1ccnc([C]=O)c1", "enthalpy_of_homolysis_kcal_per_mol": 88.5}
{"bond": "C-C", "radicals_formed": "C[C]=O + Cc1c[c]ncc1", "enthalpy_of_homolysis_kcal_per_mol": 94.1}
{"bond": "C-C", "radicals_formed": "CC(=O)c1c[c]ccn1 + [CH3]", "enthalpy_of_homolysis_kcal_per_mol": 103.7}
{"bond": "C-H", "radicals_formed": "[CH2]C(=O)c1cc(C)ccn1 + [H]", "enthalpy_of_homolysis_kcal_per_mol": 95.6}
{"bond": "C-H", "radicals_formed": "CC(=O)c1[c]c(C)ccn1 + [H]", "enthalpy_of_homolysis_kcal_per_mol": 114.9}
{"bond": "C-H", "radicals_formed": "[CH2]c1ccnc(C(C)=O)c1 + [H]", "enthalpy_of_homolysis_kcal_per_mol": 91.0}
{"bond": "C-H", "radicals_formed": "CC(=O)c1cc(C)[c]cn1 + [H]", "enthalpy_of_homolysis_kcal_per_mol": 113.5}
{"bond": "C-H", "radicals_formed": "CC(=O)c1cc(C)c[c]n1 + [H]", "enthalpy_of_homolysis_kcal_per_mol": 107.7}

CC(=O)c1cc(CN)ccn1

{"bond": "C-C", "radicals_formed": "[CH3] + NCc1ccnc([C]=O)c1", "enthalpy_of_homolysis_kcal_per_mol": 88.5}
{"bond": "C-C", "radicals_formed": "C[C]=O + NCc1c[c]ncc1", "enthalpy_of_homolysis_kcal_per_mol": 94.3}
{"bond": "C-C", "radicals_formed": "CC(=O)c1c[c]ccn1 + [CH2]N", "enthalpy_of_homolysis_kcal_per_mol": 95.7}
{"bond": "C-N", "radicals_formed": "[CH2]c1ccnc(C(C)=O)c1 + [NH2]", "enthalpy_of_homolysis_kcal_per_mol": 74.5}
{"bond": "C-H", "radicals_formed": "[CH2]C(=O)c1cc(CN)ccn1 + [H]", "enthalpy_of_homolysis_kcal_per_mol": 95.6}
{"bond": "C-H", "radicals_formed": "CC(=O)c1[c]c(CN)ccn1 + [H]", "enthalpy_of_homolysis_kcal_per_mol": 114.8}
{"bond": "C-H", "radicals_formed": "CC(=O)c1cc([CH]N)ccn1 + [H]", "enthalpy_of_homolysis_kcal_per_mol": 79.1}
{"bond": "N-H", "radicals_formed": "CC(=O)c1cc(C[NH])ccn1 + [H]", "enthalpy_of_homolysis_kcal_per_mol": 100.0}
{"bond": "C-H", "radicals_formed": "CC(=O)c1cc(CN)[c]cn1 + [H]", "enthalpy_of_homolysis_kcal_per_mol": 114.0}
{"bond": "C-H", "radicals_formed": "CC(=O)c1cc(CN)c[c]n1 + [H]", "enthalpy_of_homolysis_kcal_per_mol": 107.7}